**Vibrations (calculated, gas phase, harmonic)**

**O=S(=O)(Nc1ccnnc1)[C@@]12CCNC[C@H]1CC2, C11H16N4O2S**

Frequencies (harmonic, cm-1): 33, 44, 53, 134, 160, 192, 200, 226, 251, 268, 299, 307, 314, 329, 354, 380, 390, 446, 475, 512, 534, 552, 568, 615, 642, 668, 676, 758, 761, 769, 801, 828, 869, 873, 894, 908, 924, 930, 931, 960, 986, 997, 1017, 1021, 1048, 1064, 1067, 1112, 1117, 1139, 1162, 1169, 1192, 1196, 1199, 1213, 1237, 1246, 1266, 1280, 1291, 1296, 1326, 1333, 1333, 1354, 1368, 1397, 1406, 1428, 1471, 1482, 1488, 1501, 1510, 1518, 1529, 1546, 1614, 1636, 2998, 3012, 3020, 3059, 3074, 3094, 3095, 3097, 3111, 3147, 3162, 3170, 3192, 3250, 3268, 3540
Zero-point energy: 7.605 eV
Entropy at 298.15 K (vibrations below 60 cm^-1 counted as 60): 508.3 J/(mol K)
Rotational constants (GHz): 0.793, 0.305, 0.263

**O=S(=O)(Nc1ccnnc1)c1nnns1, C5H4N6O2S2**

Frequencies (harmonic, cm-1): 23, 24, 36, 127, 138, 142, 211, 280, 286, 334, 362, 380, 386, 503, 537, 561, 586, 603, 641, 665, 669, 684, 739, 760, 848, 879, 924, 928, 936, 998, 1018, 1026, 1069, 1118, 1141, 1176, 1221, 1262, 1276, 1317, 1348, 1413, 1437, 1473, 1490, 1610, 1630, 3178, 3201, 3238, 3554
Zero-point energy: 3.123 eV
Entropy at 298.15 K (vibrations below 60 cm^-1 counted as 60): 469.7 J/(mol K)
Rotational constants (GHz): 0.775, 0.395, 0.329

**O=S(=O)(Nc1ccnnc1/C=N\c1ncns1)c1ccnnc1, C11H8N8O2S2**

Frequencies (harmonic, cm-1): 21, 27, 33, 37, 47, 81, 86, 104, 140, 151, 178, 225, 238, 283, 298, 310, 318, 367, 394, 403, 416, 461, 484, 538, 539, 575, 582, 594, 607, 650, 657, 667, 704, 738, 757, 762, 775, 776, 787, 860, 870, 874, 889, 902, 925, 953, 960, 962, 1001, 1002, 1004, 1066, 1067, 1113, 1121, 1148, 1154, 1174, 1186, 1206, 1217, 1224, 1303, 1304, 1309, 1360, 1371, 1387, 1413, 1448, 1452, 1472, 1488, 1528, 1588, 1592, 1606, 1615, 1720, 3129, 3201, 3203, 3204, 3216, 3227, 3234, 3256
Zero-point energy: 5.598 eV
Entropy at 298.15 K (vibrations below 60 cm^-1 counted as 60): 594.7 J/(mol K)
Rotational constants (GHz): 0.317, 0.193, 0.177

**O=S(=O)(Nc1ccnnc1CSc1cccnc1)c1cc[nH]c1, C14H13N5O2S2**

Frequencies (harmonic, cm-1): 15, 25, 35, 53, 66, 102, 108, 118, 138, 168, 170, 182, 224, 230, 273, 305, 344, 352, 365, 404, 414, 424, 435, 451, 476, 540, 555, 570, 594, 623, 626, 638, 649, 656, 690, 722, 724, 725, 744, 793, 808, 822, 826, 854, 868, 885, 903, 906, 930, 943, 953, 966, 1002, 1005, 1037, 1054, 1064, 1082, 1100, 1130, 1134, 1145, 1160, 1167, 1187, 1212, 1216, 1250, 1262, 1265, 1279, 1293, 1322, 1370, 1379, 1412, 1420, 1440, 1454, 1468, 1472, 1502, 1505, 1526, 1574, 1606, 1609, 1618, 1621, 3052, 3127, 3156, 3182, 3195, 3200, 3213, 3235, 3267, 3279, 3285, 3473, 3645
Zero-point energy: 7.256 eV
Entropy at 298.15 K (vibrations below 60 cm^-1 counted as 60): 601.9 J/(mol K)
Rotational constants (GHz): 0.294, 0.244, 0.194

**O=S(=O)(Nc1ccoc1)[C@@H]1CCc2c[nH]cc2C1, C12H14N2O3S**

Frequencies (harmonic, cm-1): 26, 35, 42, 69, 130, 131, 154, 207, 236, 270, 280, 294, 318, 347, 368, 424, 466, 475, 497, 505, 540, 604, 620, 634, 640, 642, 673, 719, 721, 734, 750, 781, 786, 803, 875, 881, 883, 902, 920, 922, 946, 1005, 1011, 1049, 1077, 1085, 1098, 1116, 1124, 1167, 1191, 1198, 1213, 1217, 1244, 1251, 1255, 1296, 1310, 1314, 1333, 1351, 1366, 1373, 1394, 1417, 1424, 1463, 1485, 1492, 1494, 1507, 1546, 1568, 1622, 1651, 3025, 3031, 3043, 3053, 3077, 3080, 3113, 3261, 3264, 3278, 3281, 3297, 3589, 3697
Zero-point energy: 6.946 eV
Entropy at 298.15 K (vibrations below 60 cm^-1 counted as 60): 522.1 J/(mol K)
Rotational constants (GHz): 0.589, 0.265, 0.218

**O=S(=O)(Nc1ccon1)c1ccncc1S(=O)(=O)Nc1nc[nH]n1, C10H9N7O5S2**

Frequencies (harmonic, cm-1): 23, 27, 35, 39, 53, 54, 106, 140, 144, 169, 175, 210, 221, 249, 285, 297, 309, 325, 345, 346, 374, 388, 416, 461, 490, 512, 523, 553, 583, 591, 600, 601, 639, 668, 668, 703, 734, 750, 756, 776, 795, 807, 821, 864, 875, 891, 914, 920, 924, 964, 965, 994, 1011, 1028, 1032, 1056, 1076, 1102, 1108, 1146, 1162, 1190, 1203, 1213, 1218, 1245, 1285, 1302, 1320, 1324, 1368, 1411, 1428, 1435, 1458, 1491, 1493, 1495, 1508, 1539, 1589, 1592, 1606, 1624, 3186, 3223, 3228, 3276, 3276, 3308, 3448, 3532, 3682
Zero-point energy: 6.093 eV
Entropy at 298.15 K (vibrations below 60 cm^-1 counted as 60): 610.4 J/(mol K)
Rotational constants (GHz): 0.435, 0.147, 0.143